**Calculated geometry and vibrations (isolated molecules, Å, at the energy minimum)**

**c1nc2c(o1)C[C@H]1CCCC[C@@H]1C2, C11H15NO**

Harmonic vibrations (cm^-1): 68, 111, 186, 240, 243, 276, 324, 329, 357, 376, 448, 463, 515, 583, 639, 677, 735, 751, 771, 835, 841, 871, 877, 928, 946, 949, 970, 973, 1041, 1065, 1091, 1098, 1105, 1120, 1130, 1140, 1177, 1192, 1195, 1230, 1249, 1267, 1289, 1300, 1306, 1326, 1331, 1354, 1372, 1375, 1384, 1390, 1399, 1403, 1430, 1485, 1488, 1493, 1496, 1497, 1507, 1546, 1705, 2984, 2996, 3008, 3010, 3020, 3021, 3023, 3024, 3062, 3064, 3073, 3076, 3078, 3081, 3282
Zero-point energy: 154.5 kcal/mol
Entropy at 298.15 K (vibrations below 60 cm^-1 counted as 60): 412.0 J/(mol K)
Rotational constants (GHz): 2.116, 0.509, 0.424

28
c1nc2c(o1)C[C@H]1CCCC[C@@H]1C2 C11H15NO
H -2.5301 -1.0575 -0.8333
C 0.8206 1.2741 1.8292
C 1.5873 0.4393 0.8692
H 1.0402 -2.1859 -2.9447
H -2.3299 0.3775 1.3424
H -1.4598 -2.0930 -2.8302
H -1.8335 1.5402 0.1227
H 1.9191 -0.4840 1.3541
O -0.9014 2.2450 2.7995
H 0.2078 3.2280 4.2492
H -0.6231 -1.1810 0.7389
H 2.3639 -0.6636 -1.4817
C -0.7188 -0.3187 0.0670
H 0.6141 1.0017 -0.9577
H 2.4875 0.9615 0.5415
C 0.5389 -1.3914 -2.3907
C 0.2688 2.5650 3.4051
C -0.8534 -1.8360 -1.9608
C -0.5176 1.4077 1.7853
H -0.7711 -2.7408 -1.3509
H 1.5119 -1.8749 -0.5410
C 0.7059 0.0979 -0.3409
C -1.4604 0.7921 0.8289
C -1.5347 -0.7401 -1.1526
N 1.3224 2.0300 2.8891
C 1.3686 -0.9944 -1.1770
H -1.6750 0.1380 -1.7924
H 0.4515 -0.5368 -3.0682

**c1nc2c(o1)CC2, C5H5NO**

Harmonic vibrations (cm^-1): 105, 254, 427, 621, 668, 671, 791, 818, 823, 849, 930, 1028, 1044, 1082, 1088, 1167, 1194, 1219, 1275, 1340, 1364, 1480, 1489, 1500, 1715, 3077, 3080, 3131, 3143, 3286
Zero-point energy: 58.1 kcal/mol
Entropy at 298.15 K (vibrations below 60 cm^-1 counted as 60): 311.9 J/(mol K)
Rotational constants (GHz): 6.787, 2.884, 2.077

12
c1nc2c(o1)CC2 C5H5NO
N 0.4174 -0.4645 1.8617
H 0.6735 -1.7635 -1.2607
C -0.3172 0.2652 -1.4222
C -0.1585 -1.2105 -0.8310
O 0.1782 1.6295 0.9664
C 0.4360 0.8196 2.0547
C -0.0211 0.6908 -0.0014
H 0.4303 0.5292 -2.1668
H -1.3133 0.4935 -1.7940
H 0.6289 1.3376 2.9767
C 0.1144 -0.5237 0.5025
H -1.0687 -1.8031 -0.8857

**c1nc2c(o1)CCCS2, C6H7NOS**

Harmonic vibrations (cm^-1): 99, 202, 266, 302, 352, 366, 444, 548, 624, 666, 689, 708, 842, 852, 893, 925, 947, 1039, 1068, 1082, 1139, 1157, 1195, 1222, 1257, 1275, 1320, 1330, 1378, 1404, 1472, 1486, 1502, 1545, 1652, 3034, 3049, 3053, 3082, 3101, 3120, 3285
Zero-point energy: 78.6 kcal/mol
Entropy at 298.15 K (vibrations below 60 cm^-1 counted as 60): 354.3 J/(mol K)
Rotational constants (GHz): 2.507, 1.412, 0.936

16
c1nc2c(o1)CCCS2 C6H7NOS
H 0.1376 3.6115 1.6076
C -0.6225 0.1079 -1.1271
H -0.9378 -1.9703 0.6260
C 0.0803 -1.9199 0.2385
H -0.4129 0.6464 -2.0521
C -0.1544 0.8904 0.0385
H 1.1366 -1.1025 -1.4398
C 0.1005 -1.2424 -1.1297
H -0.3754 -1.9016 -1.8564
H -1.7042 -0.0384 -1.0801
S 1.1243 -1.0952 1.4733
N 0.7935 1.6172 1.9381
C 0.2028 2.5792 1.3150
H 0.4706 -2.9335 0.1715
O -0.4039 2.2355 0.1567
C 0.5649 0.5156 1.1199

**c1nc2c(o1)CCOCC2, C7H9NO2**

Harmonic vibrations (cm^-1): 85, 158, 233, 274, 331, 336, 441, 463, 543, 623, 654, 684, 730, 831, 844, 876, 950, 954, 955, 1046, 1066, 1109, 1118, 1149, 1173, 1181, 1235, 1267, 1276, 1304, 1332, 1347, 1397, 1401, 1427, 1432, 1478, 1480, 1496, 1510, 1557, 1684, 3008, 3012, 3039, 3041, 3090, 3092, 3096, 3098, 3282
Zero-point energy: 98.9 kcal/mol
Entropy at 298.15 K (vibrations below 60 cm^-1 counted as 60): 364.8 J/(mol K)
Rotational constants (GHz): 2.619, 1.212, 0.867

19
c1nc2c(o1)CCOCC2 C7H9NO2
H 0.3845 1.0346 2.7804
H 0.3983 -1.8899 1.0924
H -2.5170 0.5951 -3.0393
H -0.5636 -0.3090 2.1233
H 1.0158 -2.0371 -1.2846
O 1.3800 -0.1164 1.4669
C -0.7201 0.7300 -0.4462
C -1.7543 0.4127 -2.3040
H 2.1565 -1.8773 0.8868
N -0.8137 -0.4660 -2.3344
H 1.9762 -0.5733 -1.1600
C 0.1617 0.4727 1.8745
H -1.3561 1.8383 1.2328
O -1.7775 1.1843 -1.1968
C -0.1273 -0.2754 -1.1327
C 1.0815 -1.0719 -0.7805
C 1.2445 -1.3089 0.7106
H 0.2617 2.2428 0.6726
C -0.4311 1.4148 0.8380

**c1nc2c(o1)CNCN2, C5H7N3O**

Harmonic vibrations (cm^-1): 123, 211, 296, 373, 390, 462, 546, 619, 636, 717, 743, 788, 820, 833, 943, 959, 980, 1015, 1113, 1132, 1155, 1179, 1228, 1256, 1314, 1334, 1338, 1357, 1416, 1495, 1502, 1509, 1512, 1542, 1716, 3007, 3041, 3090, 3120, 3286, 3530, 3565
Zero-point energy: 81.8 kcal/mol
Entropy at 298.15 K (vibrations below 60 cm^-1 counted as 60): 340.6 J/(mol K)
Rotational constants (GHz): 3.572, 1.628, 1.162

16
c1nc2c(o1)CNCN2 C5H7N3O
C 0.1209 0.6154 -0.6629
H -0.0572 -1.3077 2.5018
H 0.0725 2.1128 0.8769
C -0.5589 0.0906 -2.6244
H -0.7651 0.2610 -3.6653
C -0.2115 -0.6544 1.6472
N 0.8775 0.2993 1.5783
H -1.0636 -2.1478 0.4516
N -0.7678 -0.9912 -1.9460
C 0.7092 1.3034 0.5155
H 1.6858 1.7332 0.2944
N -0.2995 -1.4873 0.4365
O -0.0179 1.1185 -1.9350
C -0.3288 -0.6564 -0.6776
H 1.7368 -0.2093 1.4140
H -1.1324 -0.0801 1.7950

**c1nc2c(o1)CO[C@H]1CCCC[C@H]21, C10H13NO2**

Harmonic vibrations (cm^-1): 81, 120, 179, 218, 244, 264, 331, 379, 387, 421, 440, 486, 532, 545, 635, 687, 750, 786, 823, 836, 858, 882, 914, 940, 965, 967, 1030, 1048, 1062, 1078, 1097, 1113, 1122, 1134, 1158, 1188, 1227, 1246, 1258, 1264, 1281, 1296, 1316, 1332, 1351, 1365, 1374, 1385, 1388, 1398, 1419, 1442, 1492, 1494, 1499, 1508, 1510, 1541, 1695, 2956, 2994, 3010, 3022, 3026, 3031, 3041, 3082, 3085, 3095, 3097, 3099, 3285
Zero-point energy: 139.5 kcal/mol
Entropy at 298.15 K (vibrations below 60 cm^-1 counted as 60): 407.1 J/(mol K)
Rotational constants (GHz): 1.638, 0.638, 0.478

26
c1nc2c(o1)CO[C@H]1CCCC[C@H]21 C10H13NO2
C 2.3902 0.4584 -1.1278
C -1.3559 -0.7655 0.6132
H 2.7065 -1.6329 -1.5649
O -0.4482 1.8042 0.9044
C 0.7546 -1.4076 -0.6631
H 3.4472 0.7219 -1.1672
C 1.6702 1.3538 -0.1185
N -2.0620 -1.9669 0.6530
C 2.2257 -1.0243 -0.7985
C -2.2123 0.2524 0.8060
H -2.2462 2.2158 -0.0460
C 0.0949 -0.5263 0.3914
H 0.6425 -2.4567 -0.3909
C 0.2185 0.9452 -0.0195
H 0.6349 -0.6548 1.3363
C -1.8617 1.6964 0.8398
H 2.7350 -1.2417 0.1447
H 1.7353 2.4017 -0.4117
H -0.2569 1.0579 -1.0059
H -4.1559 -2.2110 0.9521
H 1.9816 0.6483 -2.1246
C -3.2799 -1.5953 0.8573
H -2.2564 2.1900 1.7262
H 2.1276 1.2603 0.8694
H 0.2405 -1.2704 -1.6193
O -3.4697 -0.2531 0.9641